Geometry (computed, gas phase, Å, at the energy minimum)

**NC(=O)c1ccc(CCl)cc1, C8H8ClNO**

19
NC(=O)c1ccc(CCl)cc1 C8H8ClNO
H -0.538 -1.205 -2.110
C 0.274 1.067 0.904
C -1.578 1.276 -2.388
N 1.535 -2.083 2.267
C -0.468 1.561 -0.159
O 2.095 0.041 2.803
Cl -3.323 0.906 -2.168
C 0.413 -1.073 -0.193
H 0.811 -2.659 1.879
H 1.953 -2.389 3.128
C -0.319 -0.571 -1.261
H -0.814 2.586 -0.147
H -1.503 2.356 -2.465
C -0.771 0.746 -1.249
H 0.783 -2.088 -0.233
C 0.708 -0.256 0.899
H 0.532 1.692 1.747
C 1.500 -0.731 2.076
H -1.291 0.822 -3.331

Rotational constants (GHz): 2.837, 0.417, 0.390

**NC(=O)c1ccc(OP(=O)(O)O)cc1, C7H8NO5P**

22
NC(=O)c1ccc(OP(=O)(O)O)cc1 C7H8NO5P
H 0.971 1.328 -1.094
H -1.832 -2.225 0.914
C -0.443 0.818 0.433
N -0.039 -3.317 -2.433
P 0.772 2.950 1.297
O -0.517 2.091 0.985
C 0.347 -0.738 -1.196
H -0.192 -4.231 -2.820
H 0.136 4.958 1.512
C -0.498 -3.134 -1.159
H -1.841 0.092 1.874
O 1.635 3.301 0.178
O -0.901 -4.059 -0.480
H 0.993 -0.957 -2.035
C -1.238 -0.160 1.015
O 0.125 4.166 2.056
O 1.452 2.104 2.439
C -0.449 -1.735 -0.635
C 0.354 0.549 -0.670
H 2.409 2.184 2.412
H -0.011 -2.546 -3.072
C -1.234 -1.437 0.479

Rotational constants (GHz): 1.968, 0.269, 0.253

**NC(=O)c1ccc(Oc2ccccc2)cc1, C13H11NO2**

27
NC(=O)c1ccc(Oc2ccccc2)cc1 C13H11NO2
C -0.050 0.744 -1.927
C 0.888 1.792 0.468
C -1.891 -2.645 1.929
H 0.038 2.737 -2.675
C 0.625 0.434 0.374
C -1.496 -1.794 0.904
N 1.177 4.815 -1.587
C -0.471 -2.191 0.054
C 0.151 -0.085 -0.829
H -1.974 -0.835 0.762
H 1.439 4.352 -2.437
C 0.152 -3.421 0.207
H -1.591 -4.540 2.893
C -1.276 -3.882 2.096
H -2.687 -2.342 2.593
C -0.258 -4.268 1.231
H -0.429 0.315 -2.843
C 0.702 2.635 -0.626
H 0.941 -3.700 -0.476
H 0.222 -5.228 1.353
H 1.246 2.221 1.392
C 0.230 2.098 -1.824
O -0.087 -1.419 -1.024
C 1.010 4.084 -0.442
O 1.085 4.593 0.660
H 0.784 -0.217 1.222
H 1.522 5.749 -1.451

Rotational constants (GHz): 1.706, 0.228, 0.213

**NCc1ccc(-c2ccccc2)cc1, C13H13N**

27
NCc1ccc(-c2ccccc2)cc1 C13H13N
C 0.396 0.400 2.120
H 3.114 0.644 0.133
H -3.718 -1.968 -3.770
H -0.397 0.526 -2.731
C -2.044 -0.675 -3.393
C -1.121 -0.230 -2.455
H -2.102 -2.093 0.192
C 2.089 0.463 0.431
C -3.019 -2.126 -1.744
H 3.694 0.818 2.549
H 0.084 0.548 3.147
C -2.094 -1.681 -0.807
H 2.429 0.888 3.761
H -1.549 -0.231 1.481
C -0.153 -0.247 -0.150
C -2.998 -1.624 -3.041
N 2.804 2.678 2.780
C 2.701 1.216 2.758
C 1.715 0.666 1.759
C -1.133 -0.725 -1.149
H 1.491 -0.160 -1.529
H -2.025 -0.273 -4.397
H -3.750 -2.870 -1.464
C -0.526 -0.049 1.182
C 1.171 0.015 -0.511
H 1.898 3.077 2.994
H 3.042 3.012 1.854

Rotational constants (GHz): 2.487, 0.305, 0.284

**NCc1ccc(Cc2ccccc2)cc1, C14H15N**

30
NCc1ccc(Cc2ccccc2)cc1 C14H15N
C 1.157 -1.735 0.342
H 0.785 -2.758 0.271
H 2.858 -0.101 -4.505
C 2.743 0.355 -2.407
C -1.967 0.858 1.840
H -2.951 1.954 3.388
C 0.070 -0.836 0.878
H -3.071 3.036 0.679
H 1.691 -2.270 -4.269
C 1.647 -1.295 -1.016
C 1.866 -1.651 -3.401
C -0.743 0.770 2.496
H -0.573 1.357 3.391
C -3.033 1.814 2.310
C -2.161 0.081 0.697
H -1.325 -1.338 -0.674
H -4.019 1.389 2.118
H -2.084 3.557 1.845
H 1.990 -1.747 1.047
C 2.307 -0.073 -1.161
H 3.254 1.302 -2.503
H -3.111 0.125 0.178
H 1.206 -0.128 2.551
C 2.522 -0.435 -3.534
C 0.263 -0.068 2.022
C 1.433 -2.077 -2.147
C -1.158 -0.749 0.220
H 0.924 -3.027 -2.048
N -2.992 3.138 1.683
H 2.471 0.549 -0.289

Rotational constants (GHz): 1.327, 0.283, 0.270

**NCc1ccc([N+](=O)[O-])cc1, C7H8N2O2**

19
NCc1ccc([N+](=O)[O-])cc1 C7H8N2O2
C 1.443 -1.150 -0.165
H 2.138 -1.936 -0.412
H -0.301 -2.182 -0.844
H 1.472 1.976 1.155
O 4.077 -0.752 0.318
N 3.349 0.176 0.638
H -2.426 -1.202 -1.052
H -3.918 0.748 -0.695
C -0.296 0.934 0.481
C -0.800 -0.240 -0.079
H -0.980 1.736 0.718
C 1.063 1.077 0.723
H -2.738 -0.761 0.618
H -2.613 1.156 -1.577
C 0.081 -1.273 -0.399
C -2.280 -0.411 -0.309
O 3.735 1.219 1.146
N -2.914 0.856 -0.659
C 1.910 0.029 0.394

Rotational constants (GHz): 3.424, 0.576, 0.501